Enthalpies of homolysis of CS(=O)(=O)c1nc(C(=O)O)c(NC(=O)c2nnn[nH]2)cc1B(O)O (calculated, gas phase, 298.15 K, some bonds left out, from a machine-learned potential, ±0.8 kcal/mol)

bond	radicals formed	enthalpy of homolysis (kcal/mol)
C-B	CS(=O)(=O)c1[c]cc(NC(=O)c2nnn[nH]2)c(C(=O)O)n1 + O[B]O	118.9
O-H	CS(=O)(=O)c1nc(C(=O)O)c(NC(=O)c2nnn[nH]2)cc1B([O])O + [H]	117.4
N-H	CS(=O)(=O)c1nc(C(=O)O)c(NC(=O)C2=NN=N[N]2)cc1B(O)O + [H]	116.6
C-N	CS(=O)(=O)c1nc(C(=O)O)[c]cc1B(O)O + [NH]C(=O)c1nnn[nH]1	115.7
C-H	CS(=O)(=O)c1nc(C(=O)O)c(NC(=O)c2nnn[nH]2)[c]c1B(O)O + [H]	112.9
C-C	CS(=O)(=O)c1nc(C(=O)O)c(N[C]=O)cc1B(O)O + [c]1nnn[nH]1	112.4
C-O	CS(=O)(=O)c1nc([C]=O)c(NC(=O)c2nnn[nH]2)cc1B(O)O + [OH]	109.1
O-H	CS(=O)(=O)c1nc(C([O])=O)c(NC(=O)c2nnn[nH]2)cc1B(O)O + [H]	109.1
N-H	CS(=O)(=O)c1nc(C(=O)O)c([N]C(=O)c2nnn[nH]2)cc1B(O)O + [H]	107.6
C-H	[CH2]S(=O)(=O)c1nc(C(=O)O)c(NC(=O)c2nnn[nH]2)cc1B(O)O + [H]	105.2
C-C	CS(=O)(=O)c1n[c]c(NC(=O)c2nnn[nH]2)cc1B(O)O + O=[C]O	98.3
C-N	CS(=O)(=O)c1nc(C(=O)O)c([NH])cc1B(O)O + O=[C]c1nnn[nH]1	93.2
C-S	C[S](=O)=O + O=C(Nc1cc(B(O)O)[c]nc1C(=O)O)c1nnn[nH]1	77.6
C-S	[CH3] + O=C(Nc1cc(B(O)O)c([S](=O)=O)nc1C(=O)O)c1nnn[nH]1	75.2